Bond lengths and angles (calculated, isolated molecules, atoms numbered as in the SMILES, hydrogens last)

O=CCC(=O)C(=O)COC(F)(F)F

bond: length (Å)
O1=C2: 1.207
C2-C3: 1.509
C3-C4: 1.505
C4=O5: 1.208
C4-C6: 1.529
C6=O7: 1.204
C6-C8: 1.512
C8-O9: 1.418
O9-C10: 1.342
C10-F11: 1.316
C10-F12: 1.336
C10-F13: 1.339
C2-H14: 1.101
C3-H15: 1.092
C3-H16: 1.089
C8-H17: 1.089
C8-H18: 1.089

angle: value (degrees)
O1-C2-C3: 122.6
C2-C3-C4: 109.1
C3-C4-O5: 124.4
C3-C4-C6: 115.7
O5-C4-C6: 119.9
C4-C6-O7: 120.4
C4-C6-C8: 114.8
O7-C6-C8: 124.7
C6-C8-O9: 111.4
C8-O9-C10: 114.9
O9-C10-F11: 108.4
O9-C10-F12: 112.7
O9-C10-F13: 112.0
F11-C10-F12: 109.0

O=CCC(=O)C(=O)Cc1ccncc1

bond: length (Å)
O1=C2: 1.206
C2-C3: 1.509
C3-C4: 1.507
C4=O5: 1.208
C4-C6: 1.535
C6=O7: 1.209
C6-C8: 1.508
C8-C9: 1.510
C9:C10: 1.391
C10:C11: 1.388
C11:N12: 1.335
N12:C13: 1.334
C13:C14: 1.390
C14:C9: 1.390
C2-H15: 1.102
C3-H16: 1.091
C3-H17: 1.090
C8-H18: 1.088
C8-H19: 1.088
C10-H20: 1.082
C11-H21: 1.082
C13-H22: 1.082
C14-H23: 1.081

angle: value (degrees)
O1-C2-C3: 123.0
C2-C3-C4: 110.4
C3-C4-O5: 123.9
C3-C4-C6: 115.7
O5-C4-C6: 120.3
C4-C6-O7: 118.9
C4-C6-C8: 116.7
O7-C6-C8: 124.4
C6-C8-C9: 109.1
C8-C9-C10: 120.5
C8-C9-C14: 121.8
C10-C9-C14: 117.7
C9-C10-C11: 119.0
C10-C11-N12: 123.8

CP(C)CC(=O)C(=O)O

bond: length (Å)
C1-P2: 1.837
P2-C3: 1.832
P2-C4: 1.875
C4-C5: 1.477
C5=O6: 1.217
C5-C7: 1.541
C7=O8: 1.199
C7-O9: 1.330
C1-H10: 1.088
C1-H11: 1.091
C1-H12: 1.089
C3-H13: 1.090
C3-H14: 1.090
C3-H15: 1.089
C4-H16: 1.087
C4-H17: 1.089
O9-H18: 0.973

angle: value (degrees)
C1-P2-C3: 99.5
C1-P2-C4: 102.2
C3-P2-C4: 100.3
P2-C4-C5: 112.4
C4-C5-O6: 125.5
C4-C5-C7: 117.4
O6-C5-C7: 117.1
C5-C7-O8: 123.4
C5-C7-O9: 112.4
O8-C7-O9: 124.2

N#CCC(=O)C(=O)O

bond: length (Å)
N1#C2: 1.155
C2-C3: 1.457
C3-C4: 1.509
C4=O5: 1.205
C4-C6: 1.535
C6=O7: 1.198
C6-O8: 1.327
C3-H9: 1.091
C3-H10: 1.091
O8-H11: 0.971

angle: value (degrees)
N1-C2-C3: 179.6
C2-C3-C4: 112.5
C3-C4-O5: 125.5
C3-C4-C6: 115.0
O5-C4-C6: 119.4
C4-C6-O7: 122.1
C4-C6-O8: 113.2
O7-C6-O8: 124.8

O=C(O)C(=O)CB(O)O

bond: length (Å)
O1=C2: 1.205
C2-O3: 1.321
C2-C4: 1.544
C4=O5: 1.213
C4-C6: 1.483
C6-B7: 1.600
B7-O8: 1.352
B7-O9: 1.357
O3-H10: 0.974
C6-H11: 1.094
C6-H12: 1.086
O8-H13: 0.966
O9-H14: 0.960

angle: value (degrees)
O1-C2-O3: 123.7
O1-C2-C4: 123.5
O3-C2-C4: 112.8
C2-C4-O5: 116.3
C2-C4-C6: 117.9
O5-C4-C6: 125.8
C4-C6-B7: 114.3
C6-B7-O8: 123.2
C6-B7-O9: 116.6
O8-B7-O9: 120.2

O=C(O)C(=O)CC1CCC1

bond: length (Å)
O1=C2: 1.198
C2-O3: 1.331
C2-C4: 1.539
C4=O5: 1.213
C4-C6: 1.494
C6-C7: 1.509
C7-C8: 1.544
C8-C9: 1.545
C9-C10: 1.544
C10-C7: 1.545
O3-H11: 0.972
C6-H12: 1.095
C6-H13: 1.094
C7-H14: 1.091
C8-H15: 1.088
C8-H16: 1.091
C9-H17: 1.087
C9-H18: 1.089
C10-H19: 1.092
C10-H20: 1.086

angle: value (degrees)
O1-C2-O3: 124.3
O1-C2-C4: 123.0
O3-C2-C4: 112.7
C2-C4-O5: 117.6
C2-C4-C6: 117.2
O5-C4-C6: 125.3
C4-C6-C7: 113.2
C6-C7-C8: 118.2
C6-C7-C10: 119.0
C8-C7-C10: 88.1
C7-C8-C9: 88.1
C8-C9-C10: 88.1
C9-C10-C7: 88.1